Relaxed molecules, computed positions (Å). Atoms in the order of the SMILES, hydrogens last

atom	x (Å)	y (Å)	z (Å)
C1	1.739	-1.277	0.262
O2	0.539	-1.074	-0.466
C3	0.121	0.234	-0.438
C4	-1.109	0.547	-1.318
O5	-1.411	0.409	-2.465
N6	-1.750	1.117	-0.236
C7	-0.777	0.743	0.745
Br8	-1.355	-0.658	1.970
H9	2.545	-0.669	-0.158
H10	1.606	-1.030	1.317
H11	1.988	-2.328	0.168
H12	0.940	0.938	-0.625
H13	-2.672	1.506	-0.131
H14	-0.405	1.542	1.375

Bonds of each atom but hydrogen, with their lengths:
C1: O2 1.418, H9 1.093, H10 1.092, H11 1.084
O2: C1 1.418, C3 1.373
C3: O2 1.373, C4 1.544, C7 1.570, H12 1.096
C4: C3 1.544, O5 1.194, N6 1.381
O5: C4 1.194
N6: C4 1.381, C7 1.431, H13 1.006
C7: C3 1.570, N6 1.431, Br8 1.949, H14 1.083
Br8: C7 1.949

Double bond: C4=O5

SMILES: CO[C@H]1C(=O)N[C@H]1Br

---

atom	x (Å)	y (Å)	z (Å)
C1	4.573	1.493	0.488
C2	3.263	1.020	0.050
C3	2.175	0.634	-0.312
C4	0.913	0.158	-0.764
C5	-0.231	0.447	-0.104
N6	-1.505	0.119	-0.494
C7	-1.650	-0.747	-1.641
C8	-2.494	-0.038	0.560
C9	-2.416	-1.372	1.291
H10	4.917	2.322	-0.129
H11	5.313	0.697	0.427
H12	4.533	1.836	1.520
H13	0.898	-0.434	-1.669
H14	-0.181	1.024	0.811
H15	-1.187	-0.284	-2.511
H16	-1.187	-1.729	-1.489
H17	-2.709	-0.886	-1.846
H18	-3.481	0.091	0.114
H19	-2.351	0.782	1.264
H20	-1.436	-1.501	1.747
H21	-3.172	-1.421	2.074
H22	-2.586	-2.205	0.610

Bonds of each atom but hydrogen, with their lengths:
C1: C2 1.460, H10 1.089, H11 1.089, H12 1.088
C2: C1 1.460, C3 1.210
C3: C2 1.210, C4 1.423
C4: C3 1.423, C5 1.352, H13 1.082
C5: C4 1.352, N6 1.372, H14 1.083
N6: C5 1.372, C7 1.445, C8 1.454
C7: N6 1.445, H15 1.089, H16 1.096, H17 1.088
C8: N6 1.454, C9 1.523, H18 1.091, H19 1.090
C9: C8 1.523, H20 1.089, H21 1.090, H22 1.089

Double bond: C4=C5
Triple bond: C2#C3

C4=C5 E: C3 and N6 on opposite sides

SMILES: CC#C/C=C/N(C)CC